**Deprotonation enthalpies, computed (isolated molecules, 298.15 K, machine-learned potential, ±0.02 eV)**

**N#CCCCCC#N**

ion formed: atom, deprotonation enthalpy (eV)
N#C[CH-]CCCC#N: C, 15.770

**CC(=O)c1cncc(N)c1**

CC(=O)c1cncc([NH-])c1: N, 15.414
[CH2-]C(=O)c1cncc(N)c1: C, 15.587

**C[Si](C)(C)c1cc(N)ccn1**

C[Si](C)(C)c1cc([NH-])ccn1: N, 15.408

**CC(=O)OCNC(=O)CC(C)C**

CC(=O)OC[N-]C(=O)CC(C)C: N, 15.342
[CH2-]C(=O)OCNC(=O)CC(C)C: C, 15.659
CC(=O)OCNC(=O)[CH-]C(C)C: C, 15.956

**CC(C)N1CCOC(CN)C1**

CC(C)N1CCOC(C[NH-])C1: N, 17.022

**CC(=O)OC1CCN(C(=O)O)CC1**

CC(=O)OC1CCN(C(=O)[O-])CC1: O, 14.788
[CH2-]C(=O)OC1CCN(C(=O)O)CC1: C, 15.878

**COC(=O)c1nc(C(N)=O)c[nH]1**

COC(=O)c1nc(C(N)=O)c[n-]1: N, 14.420
COC(=O)c1nc(C([NH-])=O)c[nH]1: N, 15.677